## Conformers, computed (isolated molecules, atoms numbered as in the SMILES, hydrogens last, from a machine-learned potential, ±0.1 kcal/mol)

### Cc1ccc(CN)cc1

{"conformer": "1", "shape": "C4-C5-C6-N7 89°; C5-C6-N7-H17 57°", "energy_above_the_lowest_kcal_per_mol": 0.00}
{"conformer": "2", "shape": "C4-C5-C6-N7 45°; C5-C6-N7-H17 65°", "energy_above_the_lowest_kcal_per_mol": 0.07}

### N#Cc1ccc(CN)cc1

{"conformer": "1", "shape": "C5-C6-C7-N8 35°; C6-C7-N8-H15 71°", "energy_above_the_lowest_kcal_per_mol": 0.00}
{"conformer": "2", "shape": "C5-C6-C7-N8 89°; C6-C7-N8-H15 -58°", "energy_above_the_lowest_kcal_per_mol": 0.49}